Effects of one substituent, calculated (gas phase, 298.15 K, ±2 kJ/mol):

**Bond dissociation enthalpy**

| substituent | molecule | product | bond dissociation enthalpy (kJ/mol) |
| --- | --- | --- | --- |
| methylthio | CSCC(C)CS(C)(=O)=O | [CH2]SC + C[CH]CS(C)(=O)=O | 333.6 |
| carboxy | CC(CC(=O)O)CS(C)(=O)=O | C[CH]CS(C)(=O)=O + [CH2]C(=O)O | 349.4 |
| benzyl | CC(CCc1ccccc1)CS(C)(=O)=O | C[CH]CS(C)(=O)=O + [CH2]Cc1ccccc1 | 363.9 |
| acetamido | CC(=O)NCC(C)CS(C)(=O)=O | [CH2]NC(C)=O + C[CH]CS(C)(=O)=O | 347.9 |
| H | CC(C)CS(C)(=O)=O | [CH3] + C[CH]CS(C)(=O)=O | 360.4 |
| fluoro | CC(CF)CS(C)(=O)=O | C[CH]CS(C)(=O)=O + [CH2]F | 370.6 |
| trifluoromethyl | CC(CC(F)(F)F)CS(C)(=O)=O | C[CH]CS(C)(=O)=O + [CH2]C(F)(F)F | 367.5 |
| methoxycarbonyl | COC(=O)CC(C)CS(C)(=O)=O | [CH2]C(=O)OC + C[CH]CS(C)(=O)=O | 351.9 |
| cyclopropyl | CC(CC1CC1)CS(C)(=O)=O | C[CH]CS(C)(=O)=O + [CH2]C1CC1 | 348.1 |
| acetoxy | CC(=O)OCC(C)CS(C)(=O)=O | [CH2]OC(C)=O + C[CH]CS(C)(=O)=O | 362.8 |
| vinyl | C=CCC(C)CS(C)(=O)=O | [CH2]C=C + C[CH]CS(C)(=O)=O | 300.6 |
| methyl | CCC(C)CS(C)(=O)=O | [CH2]C + C[CH]CS(C)(=O)=O | 354.0 |
| tert-butyl | CC(CC(C)(C)C)CS(C)(=O)=O | C[CH]CS(C)(=O)=O + [CH2]C(C)(C)C | 351.7 |
| isopropyl | CC(C)CC(C)CS(C)(=O)=O | [CH2]C(C)C + C[CH]CS(C)(=O)=O | 356.5 |
| carbamoyl | CC(CC(N)=O)CS(C)(=O)=O | C[CH]CS(C)(=O)=O + [CH2]C(N)=O | 359.7 |
| methylsulfonyl | CC(CS(C)(=O)=O)CS(C)(=O)=O | C[CH]CS(C)(=O)=O + [CH2]S(C)(=O)=O | 376.3 |
| nitro | CC(C[N+](=O)[O-])CS(C)(=O)=O | C[CH]CS(C)(=O)=O + [CH2][N+](=O)[O-] | 365.0 |
| formyl | CC(CC=O)CS(C)(=O)=O | C[CH]CS(C)(=O)=O + [CH2]C=O | 336.6 |
| hydroxy | CC(CO)CS(C)(=O)=O | C[CH]CS(C)(=O)=O + [CH2]O | 359.3 |
| acetyl | CC(=O)CC(C)CS(C)(=O)=O | [CH2]C(C)=O + C[CH]CS(C)(=O)=O | 348.3 |

**Oxidation of the sulfur atom with hydrogen peroxide with OO**

| substituent | molecule | product | reaction enthalpy (kJ/mol) |
| --- | --- | --- | --- |
| chloro | CC(C)CSCCl | CC(C)CS(=O)CCl + O | -209.4 |
| carboxy | CC(C)CSCC(=O)O | CC(C)CS(=O)CC(=O)O + O | -224.9 |
| acetamido | CC(=O)NCSCC(C)C | CC(=O)NCS(=O)CC(C)C + O | -217.5 |
| cyano | CC(C)CSCC#N | CC(C)CS(=O)CC#N + O | -212.9 |
| phenyl | CC(C)CSCc1ccccc1 | CC(C)CS(=O)Cc1ccccc1 + O | -218.1 |
| tert-butyl | CC(C)CSCC(C)(C)C | CC(C)CS(=O)CC(C)(C)C + O | -218.0 |
| bromo | CC(C)CSCBr | CC(C)CS(=O)CBr + O | -205.9 |
| formyl | CC(C)CSCC=O | CC(C)CS(=O)CC=O + O | -204.0 |
| ethyl | CCCSCC(C)C | CCCS(=O)CC(C)C + O | -221.3 |
| nitro | CC(C)CSC[N+](=O)[O-] | CC(C)CS(=O)C[N+](=O)[O-] + O | -196.0 |
| acetoxy | CC(=O)OCSCC(C)C | CC(=O)OCS(=O)CC(C)C + O | -205.4 |
| methoxycarbonyl | COC(=O)CSCC(C)C | COC(=O)CS(=O)CC(C)C + O | -210.8 |
| hydroxy | CC(C)CSCO | CC(C)CS(=O)CO + O | -219.5 |
| trifluoromethyl | CC(C)CSCC(F)(F)F | CC(C)CS(=O)CC(F)(F)F + O | -201.9 |
| isopropenyl | C=C(C)CSCC(C)C | C=C(C)CS(=O)CC(C)C + O | -210.2 |
| amino | CC(C)CSCN | CC(C)CS(=O)CN + O | -217.8 |
| H | CSCC(C)C | CC(C)CS(C)=O + O | -220.9 |
| vinyl | C=CCSCC(C)C | C=CCS(=O)CC(C)C + O | -214.8 |
| fluoro | CC(C)CSCF | CC(C)CS(=O)CF + O | -198.0 |
| ethynyl | C#CCSCC(C)C | C#CCS(=O)CC(C)C + O | -215.9 |

**Proton affinity**

| substituent | molecule | product | proton affinity (kJ/mol) |
| --- | --- | --- | --- |
| methylthio | CSc1cnc(C)nc1 | CSc1cnc(C)[nH+]c1 | 923.2 |
| methylsulfonyl | Cc1ncc(S(C)(=O)=O)cn1 | Cc1ncc(S(C)(=O)=O)c[nH+]1 | 878.2 |
| methyl | Cc1cnc(C)nc1 | Cc1cnc(C)[nH+]c1 | 924.9 |
| hydroxymethyl | Cc1ncc(CO)cn1 | Cc1ncc(CO)c[nH+]1 | 931.5 |
| bromo | Cc1ncc(Br)cn1 | Cc1ncc(Br)c[nH+]1 | 891.2 |
| acetoxy | CC(=O)Oc1cnc(C)nc1 | CC(=O)Oc1cnc(C)[nH+]c1 | 918.0 |
| acetyl | CC(=O)c1cnc(C)nc1 | CC(=O)c1cnc(C)[nH+]c1 | 901.3 |
| acetamido | CC(=O)Nc1cnc(C)nc1 | CC(=O)Nc1cnc(C)[nH+]c1 | 936.6 |
| isopropyl | Cc1ncc(C(C)C)cn1 | Cc1ncc(C(C)C)c[nH+]1 | 930.7 |
| fluoro | Cc1ncc(F)cn1 | Cc1ncc(F)c[nH+]1 | 883.1 |
| tert-butyl | Cc1ncc(C(C)(C)C)cn1 | Cc1ncc(C(C)(C)C)c[nH+]1 | 937.5 |
| nitro | Cc1ncc([N+](=O)[O-])cn1 | Cc1ncc([N+](=O)[O-])c[nH+]1 | 852.9 |
| aminomethyl | Cc1ncc(CN)cn1 | Cc1ncc(CN)c[nH+]1 | 938.4 |
| methoxy | COc1cnc(C)nc1 | COc1cnc(C)[nH+]c1 | 925.0 |
| ethyl | CCc1cnc(C)nc1 | CCc1cnc(C)[nH+]c1 | 928.1 |
| cyano | Cc1ncc(C#N)cn1 | Cc1ncc(C#N)c[nH+]1 | 855.9 |
| dimethylamino | Cc1ncc(N(C)C)cn1 | Cc1ncc(N(C)C)c[nH+]1 | 955.5 |
| cyclopropyl | Cc1ncc(C2CC2)cn1 | Cc1ncc(C2CC2)c[nH+]1 | 931.1 |
| vinyl | C=Cc1cnc(C)nc1 | C=Cc1cnc(C)[nH+]c1 | 920.6 |
| carbamoyl | Cc1ncc(C(N)=O)cn1 | Cc1ncc(C(N)=O)c[nH+]1 | 903.2 |